**Electron affinities of radicals, calculated (isolated molecules, 298.15 K, machine-learned potential, ±1.9 kJ/mol)**

radical	anion	electron affinity (kJ/mol)
CC[C](Br)C(=O)OC	CC[C-](Br)C(=O)OC	178
CC(Br)C[CH]C(=O)O	CC(Br)C[CH-]C(=O)O	209
CC(Br)CCC([O])=O	CC(Br)CCC(=O)[O-]	352